## Conformers, computed (gas phase, atoms numbered as in the SMILES, hydrogens last, machine-learned potential, ±0.004 eV)

### NCc1conn1

conformer: shape, ΔE (eV)
- 1: H8-N1-C2-C3 -74°; N1-C2-C3-C4 -17°, 0.000
- 2: H8-N1-C2-C3 -59°; N1-C2-C3-C4 -117°, 0.001
- 3: H8-N1-C2-C3 -59°; N1-C2-C3-C4 -180°, 0.075

### C(/Cc1ccccc1)=N/CCc1ccccc1

- 1: N9-C1-C2-C3 129°; C1-C2-C3-C4 -79°; C1-N9-C10-C11 -125°; N9-C10-C11-C12 69°; C10-C11-C12-C13 -89°, 0.000
- 2: N9-C1-C2-C3 143°; C1-C2-C3-C4 -86°; C1-N9-C10-C11 -117°; N9-C10-C11-C12 68°; C10-C11-C12-C13 -92°, 0.006
- 3: N9-C1-C2-C3 -105°; C1-C2-C3-C4 -139°; C1-N9-C10-C11 -102°; N9-C10-C11-C12 69°; C10-C11-C12-C13 86°, 0.049